**Molecules in contact, calculated (isolated molecules, best geometry found, against the relaxed molecules far apart, ±0.4 kJ/mol)**

{"pair": "bromomethane (CBr) with uracil (O=c1cc[nH]c(=O)[nH]1)", "interaction_energy_kj_per_mol": -28.7, "closest_contact": "H···O 2.26 Å"}